**Conformers, calculated (gas phase, atoms numbered as in the SMILES, hydrogens last, from a machine-learned potential, ±0.1 kcal/mol)**

**N/C=C/c1cccc(CO)c1**

conformer: shape | energy above the lowest (kcal/mol)
1: H12-N1-C2-C3 -149°; C2-C3-C4-C5 13°; C7-C8-C9-O10 132°; C8-C9-O10-H21 -52° | 0.00
2: H12-N1-C2-C3 17°; C2-C3-C4-C5 167°; C7-C8-C9-O10 53°; C8-C9-O10-H21 52° | 0.02
3: H12-N1-C2-C3 17°; C2-C3-C4-C5 -13°; C7-C8-C9-O10 129°; C8-C9-O10-H21 -52° | 0.02
4: H12-N1-C2-C3 16°; C2-C3-C4-C5 -17°; C7-C8-C9-O10 167°; C8-C9-O10-H21 176° | 1.19
5: H12-N1-C2-C3 17°; C2-C3-C4-C5 -17°; C7-C8-C9-O10 25°; C8-C9-O10-H21 -173° | 1.27

**N/C=C\c1cccc(N)c1**

1: H11-N1-C2-C3 -23°; C2-C3-C4-C5 147°; C7-C8-N9-H18 155° | 0.00
2: H11-N1-C2-C3 -22°; C2-C3-C4-C5 -33°; C7-C8-N9-H18 -27° | 0.12
3: H11-N1-C2-C3 153°; C2-C3-C4-C5 -147°; C7-C8-N9-H18 28° | 0.31
4: H11-N1-C2-C3 -153°; C2-C3-C4-C5 -135°; C7-C8-N9-H18 158° | 1.79

**NC/C=C\c1cccc(-c2ccc(Cl)cc2)c1**

1: H18-N1-C2-C3 -67°; N1-C2-C3-C4 142°; C3-C4-C5-C6 -143°; C8-C9-C10-C11 39° | 0.00
2: H18-N1-C2-C3 55°; N1-C2-C3-C4 -134°; C3-C4-C5-C6 144°; C8-C9-C10-C11 -143° | 0.02
3: H18-N1-C2-C3 70°; N1-C2-C3-C4 106°; C3-C4-C5-C6 139°; C8-C9-C10-C11 36° | 0.09
4: H18-N1-C2-C3 -51°; N1-C2-C3-C4 -93°; C3-C4-C5-C6 35°; C8-C9-C10-C11 141° | 0.23
5: H18-N1-C2-C3 -63°; N1-C2-C3-C4 115°; C3-C4-C5-C6 139°; C8-C9-C10-C11 141° | 0.52

**NC/C=C\c1cccc(-c2ccccc2)c1**

1: H17-N1-C2-C3 -177°; N1-C2-C3-C4 -143°; C3-C4-C5-C6 144°; C8-C9-C10-C11 38° | 0.00
2: H17-N1-C2-C3 66°; N1-C2-C3-C4 -141°; C3-C4-C5-C6 -38°; C8-C9-C10-C11 -141° | 0.25
3: H17-N1-C2-C3 -64°; N1-C2-C3-C4 114°; C3-C4-C5-C6 138°; C8-C9-C10-C11 140° | 0.58
4: H17-N1-C2-C3 -51°; N1-C2-C3-C4 108°; C3-C4-C5-C6 -41°; C8-C9-C10-C11 141° | 0.77

**NC/C=C/c1cccc(C(=O)O)c1**

1: H14-N1-C2-C3 176°; N1-C2-C3-C4 125°; C3-C4-C5-C6 -9°; C8-C9-C10-O11 -179°; C9-C10-O12-H23 -180° | 0.00
2: H14-N1-C2-C3 -67°; N1-C2-C3-C4 124°; C3-C4-C5-C6 6°; C8-C9-C10-O11 179°; C9-C10-O12-H23 180° | 0.01
3: H14-N1-C2-C3 176°; N1-C2-C3-C4 125°; C3-C4-C5-C6 -9°; C8-C9-C10-O11 0°; C9-C10-O12-H23 180° | 0.09
4: H14-N1-C2-C3 -67°; N1-C2-C3-C4 124°; C3-C4-C5-C6 5°; C8-C9-C10-O11 -1°; C9-C10-O12-H23 180° | 0.10
5: H14-N1-C2-C3 175°; N1-C2-C3-C4 124°; C3-C4-C5-C6 -173°; C8-C9-C10-O11 1°; C9-C10-O12-H23 -180° | 0.14

**NC/C=C\c1cccc(C(=O)O)c1**

1: H14-N1-C2-C3 -174°; N1-C2-C3-C4 -144°; C3-C4-C5-C6 145°; C8-C9-C10-O11 -179°; C9-C10-O12-H23 -180° | 0.00
2: H14-N1-C2-C3 -64°; N1-C2-C3-C4 113°; C3-C4-C5-C6 141°; C8-C9-C10-O11 -180°; C9-C10-O12-H23 180° | 0.35
3: H14-N1-C2-C3 61°; N1-C2-C3-C4 109°; C3-C4-C5-C6 140°; C8-C9-C10-O11 -2°; C9-C10-O12-H23 180° | 0.79
4: H14-N1-C2-C3 49°; N1-C2-C3-C4 -107°; C3-C4-C5-C6 40°; C8-C9-C10-O11 178°; C9-C10-O12-H23 180° | 0.87
5: H14-N1-C2-C3 -64°; N1-C2-C3-C4 -108°; C3-C4-C5-C6 41°; C8-C9-C10-O11 -2°; C9-C10-O12-H23 180° | 0.91